Isomers (calculated, gas phase, 298.15 K)

**C8H16N2O3 (±0.2 kcal/mol)**

isomer: enthalpy above the lowest of these (kcal/mol)
- CO[C@H]1CC[C@@H]([N+](=O)[O-])CC[C@@H]1N: 0.0
- CO[C@H]1CC[C@H]([N+](=O)[O-])CC[C@@H]1N: 0.1
- CO[C@H]1CC[C@H]([N+](=O)[O-])CC[C@H]1N: 0.5
- CO[C@H]1CC[C@@H]([N+](=O)[O-])CC[C@H]1N: 0.9

**C8H12O3 (±0.2 kcal/mol)**

- CC#CC[C@H](O)[C@H](O)C(C)=O: 0.0
- CC#CC[C@H](O)[C@@H](O)C(C)=O: 0.3

**C14H14N2O3S2 (±0.3 kcal/mol)**

- O=S(=O)(c1ncccc1/C=N/O)[C@H]1CCc2cscc2C1: 0.0
- O=S(=O)(c1ncccc1/C=N\O)[C@H]1CCc2cscc2C1: 2.5

**C14H25N7O2 (±1 kcal/mol)**

- CN[C@H](CN[C@]12CCCC[C@@H]1[C@H](C(N)=O)CCO2)n1cnnn1: 0.0
- CC(C)(C)N(C(=O)Nc1c[nH]nn1)[C@H]1CC[C@H](/C=N/O)CCN1: 31.5
- CC(C)(C)NN[C@H]1COC[C@H](N(CC=O)c2ncnnc2N)C1: 42.9
- CN(C)c1ncc(/N=N/[C@]2(CCO)CCC[C@@](C)(NO)C2)nn1: 70.3